Calculated geometry (gas phase, Å, at the energy minimum)

COCC[C@@H](C=O)c1ccncc1, C10H13NO2:

26
COCC[C@@H](C=O)c1ccncc1 C10H13NO2
C 0.175 0.208 0.367
H 1.113 1.999 -1.594
H -3.995 -0.443 2.369
H 0.511 1.076 -2.981
H -2.364 0.941 1.127
C -0.249 0.402 -1.087
C -2.098 -0.061 1.437
C 0.851 0.995 -1.942
C 0.390 1.519 1.092
C -0.574 -1.880 1.594
O 1.979 0.146 -1.870
H 0.385 -2.341 1.402
O 0.049 2.598 0.670
H 2.762 0.710 -3.703
H 1.125 -0.331 0.395
H 0.868 1.430 2.083
N -2.766 -2.079 2.561
H -1.367 -3.582 2.637
C 3.045 0.638 -2.648
C -1.559 -2.576 2.285
H 3.359 1.628 -2.304
H -0.536 -0.568 -1.497
H 3.872 -0.058 -2.546
H -1.121 1.055 -1.131
C -3.014 -0.837 2.136
C -0.842 -0.590 1.149

Rotational constants (GHz): 1.619, 0.410, 0.362

NNCC(=O)c1ccc(Br)cc1C(F)(F)F, C9H8BrF3N2O:

24
NNCC(=O)c1ccc(Br)cc1C(F)(F)F C9H8BrF3N2O
Br -1.444 4.048 2.801
C 0.824 1.092 1.014
H -1.476 -1.844 -0.379
C -0.902 2.588 1.741
H -0.182 -1.715 -3.309
F 2.835 1.071 2.232
H -2.852 2.288 0.900
C -0.415 -2.013 -0.560
N -0.263 -2.908 -1.678
O 1.144 -0.531 -1.592
H 1.121 2.657 2.453
C -1.827 1.949 0.931
N -0.859 -2.300 -2.831
F 2.999 1.098 0.092
F 2.355 -0.695 1.102
H 0.728 -3.053 -1.839
H -1.134 -3.045 -3.454
C 2.261 0.642 1.102
C 0.419 2.164 1.798
C -1.414 0.866 0.165
C 0.300 -0.684 -0.739
H -0.001 -2.475 0.342
C -0.089 0.436 0.182
H -2.127 0.364 -0.475

Rotational constants (GHz): 0.639, 0.210, 0.168

CN[C@@H]1O[C@@H](F)[C@@H]2OCC[C@H]21, C7H12FNO2:

23
CN[C@@H]1O[C@@H](F)[C@@H]2OCC[C@H]21 C7H12FNO2
C -0.664 -0.582 0.301
H -0.151 0.810 -1.196
H -0.646 2.502 0.800
C 2.517 0.943 -1.069
H 2.543 1.480 -2.015
H -3.204 -1.168 1.069
H -0.232 -1.316 0.986
C -0.262 1.580 1.236
H 3.539 0.723 -0.760
H 2.097 -1.152 -0.568
C 0.380 0.150 -0.499
N -1.689 -1.205 -0.441
O -1.197 0.540 1.116
H -3.451 -2.308 -0.271
C 0.972 1.022 0.573
H 1.468 0.396 1.329
C 1.650 -0.349 -1.153
C -2.707 -1.853 0.379
H 1.528 -0.690 -2.177
H -2.238 -2.647 0.958
F -0.049 1.834 2.570
H -2.111 -0.536 -1.072
O 1.907 1.826 -0.094

Rotational constants (GHz): 1.557, 0.921, 0.613